Bonds broken and formed (computed, isolated molecules, 298.15 K, bond dissociation enthalpies in kJ/mol, from a machine-learned potential, ±2 kJ/mol)

CCNCCN + hydrogen, [H][H] -> CCNC + methylamine, CN: ΔH -21.9 kJ/mol
  broken: C-C in CCNCCN 317.0, H-H in hydrogen, [H][H] 435.4
  formed: C-H in CCNC 386.5, C-H in methylamine, CN 387.8

COC[SiH3] + water, O -> OOC[SiH3] + methane, C: ΔH 221.3 kJ/mol
  broken: O-C in COC[SiH3] 319.5, O-H in water, O 496.4
  formed: O-O in OOC[SiH3] 156.6, C-H in methane, C 438.0

C=Cc1nc(N)co1 + hydrogen bromide, Br -> C=Cc1nc(Br)co1 + ammonia, N: ΔH 20.0 kJ/mol
  broken: C-N in C=Cc1nc(N)co1 460.7, Br-H in hydrogen bromide, Br 364.7
  formed: C-Br in C=Cc1nc(Br)co1 356.8, N-H in ammonia, N 448.6

N#Cc1cnc(O)nc1 + hydrogen, [H][H] -> N#Cc1cncnc1 + water, O: ΔH -20.1 kJ/mol
  broken: C-O in N#Cc1cnc(O)nc1 500.7, H-H in hydrogen, [H][H] 435.4
  formed: C-H in N#Cc1cncnc1 459.8, O-H in water, O 496.4

CC(N)C(=O)NCCl + hydrogen fluoride, F -> CC(N)C(=O)NC(F)Cl + hydrogen, [H][H]: ΔH 71.4 kJ/mol
  broken: C-H in CC(N)C(=O)NCCl 396.1, F-H in hydrogen fluoride, F 570.3
  formed: C-F in CC(N)C(=O)NC(F)Cl 459.6, H-H in hydrogen, [H][H] 435.4

C=CC(C)(C)CC(C)C + water, O -> C=CC(C)(C)CC(C)O + methane, C: ΔH 27.7 kJ/mol
  broken: C-C in C=CC(C)(C)CC(C)C 358.7, O-H in water, O 496.4
  formed: C-O in C=CC(C)(C)CC(C)O 389.4, C-H in methane, C 438.0

O=C(F)C[N+](=O)[O-] + chlorine, ClCl -> O=C(F)Cl + O=[N+]([O-])CCl: ΔH -70.5 kJ/mol
  broken: C-C in O=C(F)C[N+](=O)[O-] 366.0, Cl-Cl in chlorine, ClCl 242.0
  formed: C-Cl in O=C(F)Cl 355.6, C-Cl in O=[N+]([O-])CCl 322.9

O=C1CCCN1[N+](=O)[O-] + hydrogen fluoride, F -> O=C1CC(F)CN1[N+](=O)[O-] + hydrogen, [H][H]: ΔH 81.6 kJ/mol
  broken: C-H in O=C1CCCN1[N+](=O)[O-] 414.2, F-H in hydrogen fluoride, F 570.3
  formed: C-F in O=C1CC(F)CN1[N+](=O)[O-] 467.5, H-H in hydrogen, [H][H] 435.4